Geometry and vibrations (calculated, isolated molecules, Å, at the energy minimum)

CO[C@H]1[C@@H](N)OC[C@@H]1[Si](C)(C)C, C8H19NO2Si

31
C8H19NO2Si
C -3.120 -0.236 0.748
O -1.907 -0.476 0.061
C -0.781 -0.277 0.871
C -0.611 -1.259 2.048
N -1.152 -2.549 1.735
O 0.794 -1.239 2.306
C 1.508 -0.704 1.181
C 0.492 -0.508 0.065
Si 0.917 0.823 -1.198
C -0.207 0.665 -2.676
C 0.716 2.505 -0.407
C 2.697 0.581 -1.718
H -3.130 0.772 1.176
H -3.272 -0.972 1.539
H -3.920 -0.320 0.018
H -0.793 0.739 1.289
H -1.084 -0.910 2.965
H -0.839 -2.869 0.828
H -0.853 -3.222 2.426
H 2.307 -1.392 0.907
H 1.964 0.242 1.490
H 0.360 -1.455 -0.471
H -0.009 1.451 -3.406
H -0.064 -0.296 -3.172
H -1.251 0.728 -2.371
H 1.044 3.288 -1.093
H -0.327 2.704 -0.154
H 1.307 2.597 0.505
H 3.377 0.667 -0.869
H 2.993 1.326 -2.458
H 2.844 -0.404 -2.165

Vibrational wavenumbers, cm⁻¹: 25, 67, 75, 92, 139, 145, 151, 162, 173, 175, 192, 195, 204, 232, 248, 266, 323, 333, 442, 451, 508, 569, 636, 677, 700, 704, 746, 750, 765, 804, 815, 861, 865, 882, 907, 952, 955, 1018, 1054, 1085, 1097, 1155, 1176, 1182, 1189, 1218, 1241, 1269, 1287, 1288, 1290, 1295, 1352, 1364, 1385, 1401, 1445, 1456, 1460, 1461, 1468, 1472, 1478, 1479, 1497, 1523, 1533, 1658, 2973, 3003, 3008, 3017, 3024, 3026, 3028, 3080, 3084, 3085, 3106, 3107, 3108, 3109, 3110, 3123, 3142, 3517, 3607
Zero-point energy: 7.298 eV
Entropy at 298.15 K (vibrations below 60 cm^-1 counted as 60): 527.3 J/(mol K)
Rotational constants (GHz): 1.135, 0.593, 0.472

CO[C@@H]1[C@@H](N)OC[C@H]1[Si](C)(C)C, C8H19NO2Si

31
C8H19NO2Si
C 0.270 -2.896 1.211
O -0.497 -1.829 0.678
C -0.007 -0.557 1.017
C -0.333 -0.099 2.441
N 0.608 -0.557 3.419
O -0.385 1.332 2.368
C -0.404 1.753 0.998
C -0.679 0.509 0.164
Si -0.131 0.595 -1.636
C -0.703 2.230 -2.342
C 1.735 0.489 -1.710
C -0.888 -0.815 -2.591
H 1.311 -2.824 0.880
H 0.250 -2.902 2.299
H -0.166 -3.813 0.824
H 1.087 -0.530 0.890
H -1.321 -0.481 2.716
H 1.516 -0.147 3.236
H 0.326 -0.254 4.341
H 0.568 2.197 0.757
H -1.167 2.521 0.876
H -1.754 0.295 0.196
H -0.260 3.074 -1.810
H -0.427 2.319 -3.394
H -1.788 2.325 -2.274
H 2.086 -0.496 -1.399
H 2.087 0.656 -2.729
H 2.212 1.234 -1.071
H -0.570 -0.801 -3.634
H -0.599 -1.770 -2.152
H -1.977 -0.758 -2.571

Vibrational wavenumbers, cm⁻¹: 26, 34, 72, 78, 105, 146, 152, 162, 170, 175, 186, 198, 203, 225, 251, 296, 322, 353, 411, 460, 490, 550, 624, 645, 677, 701, 704, 753, 765, 804, 847, 862, 864, 890, 931, 969, 991, 1021, 1053, 1088, 1130, 1154, 1174, 1187, 1193, 1224, 1242, 1270, 1287, 1288, 1294, 1295, 1329, 1357, 1387, 1397, 1456, 1459, 1461, 1461, 1469, 1472, 1478, 1484, 1497, 1523, 1532, 1669, 2950, 2997, 3006, 3019, 3024, 3025, 3029, 3039, 3091, 3094, 3106, 3107, 3108, 3108, 3110, 3122, 3143, 3501, 3588
Zero-point energy: 7.290 eV
Entropy at 298.15 K (vibrations below 60 cm^-1 counted as 60): 532.5 J/(mol K)
Rotational constants (GHz): 1.142, 0.581, 0.456

O=Cc1ccc2ccc(-c3ccccc3)nc2c1, C16H11NO

29
C16H11NO
O -4.648 -1.919 -3.562
C -3.819 -1.131 -3.168
C -2.871 -1.405 -2.068
C -2.901 -2.651 -1.395
C -2.023 -2.894 -0.376
C -1.078 -1.909 0.010
C -0.153 -2.095 1.061
C 0.726 -1.094 1.366
C 0.698 0.117 0.620
C 1.641 1.216 0.931
C 1.299 2.532 0.606
C 2.168 3.575 0.895
C 3.393 3.319 1.504
C 3.746 2.012 1.819
C 2.874 0.968 1.538
N -0.165 0.325 -0.355
C -1.044 -0.665 -0.664
C -1.966 -0.435 -1.713
H -3.724 -0.130 -3.625
H -3.629 -3.387 -1.706
H -2.034 -3.839 0.150
H -0.157 -3.022 1.620
H 1.421 -1.206 2.184
H 0.349 2.718 0.129
H 1.888 4.589 0.647
H 4.070 4.132 1.727
H 4.701 1.803 2.280
H 3.171 -0.045 1.770
H -1.934 0.519 -2.224

Vibrational wavenumbers, cm⁻¹: 38, 55, 84, 87, 154, 171, 188, 259, 280, 303, 337, 385, 409, 412, 455, 484, 512, 566, 597, 621, 634, 636, 687, 705, 719, 770, 779, 800, 801, 827, 860, 867, 916, 939, 944, 970, 989, 993, 999, 1009, 1017, 1021, 1045, 1072, 1104, 1140, 1160, 1174, 1191, 1203, 1229, 1271, 1305, 1311, 1343, 1354, 1373, 1400, 1424, 1453, 1485, 1487, 1532, 1554, 1598, 1631, 1647, 1652, 1668, 1753, 2938, 3180, 3181, 3183, 3185, 3188, 3198, 3207, 3211, 3215, 3216
Zero-point energy: 6.121 eV
Entropy at 298.15 K (vibrations below 60 cm^-1 counted as 60): 486.9 J/(mol K)
Rotational constants (GHz): 1.246, 0.194, 0.169

CN(C)c1cncc(C(N)=O)c1, C8H11N3O

23
C8H11N3O
C 1.604 0.501 -2.678
N 0.943 0.965 -1.475
C 0.115 2.146 -1.621
C 0.537 0.015 -0.555
C 1.054 -1.297 -0.566
N 0.732 -2.237 0.317
C -0.138 -1.927 1.280
C -0.721 -0.668 1.382
C -1.719 -0.303 2.434
N -1.763 -1.115 3.527
O -2.462 0.653 2.308
C -0.395 0.305 0.447
H 0.979 -0.178 -3.270
H 1.854 1.364 -3.289
H 2.533 -0.010 -2.434
H 0.568 2.797 -2.363
H 0.066 2.696 -0.684
H -0.907 1.908 -1.937
H 1.758 -1.602 -1.326
H -0.398 -2.730 1.957
H -1.000 -1.728 3.741
H -2.356 -0.816 4.280
H -0.885 1.262 0.527

Vibrational wavenumbers, cm⁻¹: 50, 58, 125, 140, 160, 171, 202, 277, 303, 328, 341, 413, 422, 471, 515, 533, 562, 590, 628, 700, 715, 775, 875, 888, 922, 941, 996, 1032, 1087, 1099, 1134, 1147, 1160, 1184, 1229, 1264, 1308, 1349, 1378, 1397, 1452, 1475, 1483, 1497, 1501, 1515, 1521, 1539, 1608, 1628, 1645, 1756, 2990, 2995, 3093, 3095, 3138, 3146, 3174, 3201, 3229, 3603, 3738
Zero-point energy: 5.139 eV
Entropy at 298.15 K (vibrations below 60 cm^-1 counted as 60): 446.1 J/(mol K)
Rotational constants (GHz): 1.829, 0.597, 0.456

C=CCCC[C@H](Cl)c1ccc(N)cc1, C12H16ClN

30
C12H16ClN
C 0.485 -2.049 2.957
C -0.757 -2.314 2.555
C -1.887 -1.332 2.564
C -2.519 -1.149 1.182
C -1.536 -0.704 0.105
C -0.777 0.576 0.418
Cl -1.953 1.932 0.670
C 0.219 0.938 -0.642
C 1.578 0.935 -0.349
C 2.527 1.211 -1.327
C 2.128 1.507 -2.629
N 3.073 1.728 -3.633
C 0.762 1.519 -2.927
C -0.175 1.239 -1.946
H 0.753 -1.072 3.340
H 1.262 -2.800 2.925
H -0.987 -3.306 2.177
H -2.662 -1.681 3.251
H -1.537 -0.374 2.953
H -3.331 -0.425 1.257
H -2.965 -2.095 0.866
H -0.776 -1.476 -0.047
H -2.058 -0.578 -0.845
H -0.260 0.483 1.370
H 1.906 0.711 0.658
H 3.580 1.199 -1.078
H 3.959 2.068 -3.299
H 2.736 2.284 -4.401
H 0.438 1.751 -3.933
H -1.228 1.274 -2.193

Vibrational wavenumbers, cm⁻¹: 28, 31, 50, 70, 98, 129, 182, 196, 202, 268, 278, 322, 372, 387, 415, 421, 434, 473, 533, 558, 629, 639, 648, 676, 738, 788, 809, 828, 840, 864, 879, 930, 933, 946, 954, 972, 1004, 1023, 1033, 1067, 1093, 1123, 1133, 1145, 1186, 1199, 1232, 1238, 1274, 1284, 1308, 1318, 1333, 1345, 1355, 1368, 1392, 1406, 1459, 1473, 1474, 1490, 1501, 1560, 1635, 1657, 1675, 1693, 3032, 3032, 3040, 3075, 3080, 3096, 3111, 3132, 3140, 3167, 3169, 3184, 3189, 3230, 3568, 3670
Zero-point energy: 6.938 eV
Entropy at 298.15 K (vibrations below 60 cm^-1 counted as 60): 504.5 J/(mol K)
Rotational constants (GHz): 1.003, 0.321, 0.273

CC(=O)c1cc(N(C)C)n[nH]1, C7H11N3O

22
C7H11N3O
C 1.969 -3.040 0.417
C 2.169 -1.702 1.072
O 3.029 -1.502 1.909
C 1.276 -0.607 0.665
C 0.222 -0.522 -0.227
C -0.203 0.825 -0.141
N -1.197 1.452 -0.873
C -1.656 2.716 -0.328
C -2.263 0.580 -1.324
N 0.525 1.506 0.752
N 1.417 0.615 1.212
H 0.958 -3.400 0.606
H 2.694 -3.744 0.811
H 2.088 -2.947 -0.663
H -0.168 -1.310 -0.845
H -0.809 3.375 -0.172
H -2.339 3.171 -1.042
H -2.173 2.590 0.631
H -2.839 0.155 -0.492
H -2.936 1.152 -1.958
H -1.856 -0.235 -1.918
H 2.092 0.872 1.909

Vibrational wavenumbers, cm⁻¹: 46, 74, 104, 122, 125, 191, 202, 223, 264, 326, 387, 402, 454, 518, 559, 593, 614, 677, 695, 709, 786, 945, 964, 1011, 1026, 1048, 1083, 1128, 1129, 1176, 1187, 1210, 1278, 1300, 1335, 1395, 1427, 1448, 1466, 1475, 1483, 1491, 1495, 1505, 1508, 1516, 1560, 1610, 1736, 2978, 2989, 3049, 3094, 3101, 3120, 3137, 3157, 3168, 3276, 3672
Zero-point energy: 4.944 eV
Entropy at 298.15 K (vibrations below 60 cm^-1 counted as 60): 441.1 J/(mol K)
Rotational constants (GHz): 2.828, 0.611, 0.510